**Computed conformers (isolated molecules, atoms numbered as in the SMILES, hydrogens last, ±0.1 kcal/mol)**

CN[C@@]1(S(=O)(=O)[C@@H]2CC[C@H]3CCCC[C@H]32)CCN1C(=O)O

conformer: shape | relative energy (kcal/mol)
1: C1-N2-C3-S4 -61°; N2-C3-S4-O5 91°; C3-S4-C7-C8 -163°; C17-N18-C19-O20 157°; N18-C19-O21-H45 -178°; C9 on C10 axial; C7 on C15 equatorial | 0.00
2: C1-N2-C3-S4 179°; N2-C3-S4-O5 169°; C3-S4-C7-C8 -178°; C17-N18-C19-O20 159°; N18-C19-O21-H45 -179°; C9 on C10 equatorial; C7 on C15 axial | 0.71
3: C1-N2-C3-S4 74°; N2-C3-S4-O5 -79°; C3-S4-C7-C8 -178°; C17-N18-C19-O20 -3°; N18-C19-O21-H45 11°; C9 on C10 axial; C7 on C15 equatorial; hydrogen bond O21-H···O5 1.76 Å | 2.39
4: C1-N2-C3-S4 -66°; N2-C3-S4-O5 -174°; C3-S4-C7-C8 -165°; C17-N18-C19-O20 166°; N18-C19-O21-H45 -178° | 2.73
5: C1-N2-C3-S4 175°; N2-C3-S4-O5 -68°; C3-S4-C7-C8 -180°; C17-N18-C19-O20 -10°; N18-C19-O21-H45 17°; hydrogen bond O21-H···O5 1.79 Å | 3.72

CN[C@@]1(S(=O)(=O)[C@H]2CC[C@@H]3CCCC[C@@H]32)CCN1C(=O)O

1: C1-N2-C3-S4 -61°; N2-C3-S4-O5 -37°; C3-S4-C7-C8 73°; C17-N18-C19-O20 156°; N18-C19-O21-H45 -178°; C9 on C10 axial; C7 on C15 equatorial | 0.00
2: C1-N2-C3-S4 179°; N2-C3-S4-O5 167°; C3-S4-C7-C8 61°; C17-N18-C19-O20 157°; N18-C19-O21-H45 -179°; C9 on C10 equatorial; C7 on C15 axial | 0.63
3: C1-N2-C3-S4 173°; N2-C3-S4-O5 63°; C3-S4-C7-C8 154°; C17-N18-C19-O20 -13°; N18-C19-O21-H45 12°; C9 on C10 axial; C7 on C15 equatorial; hydrogen bond O21-H···O6 1.81 Å | 1.11
4: C1-N2-C3-S4 -62°; N2-C3-S4-O5 59°; C3-S4-C7-C8 -65°; C17-N18-C19-O20 160°; N18-C19-O21-H45 -178°; C9 on C10 axial; C7 on C15 equatorial | 2.38
5: C1-N2-C3-S4 91°; N2-C3-S4-O5 -178°; C3-S4-C7-C8 157°; C17-N18-C19-O20 -170°; N18-C19-O21-H45 179°; C9 on C10 axial; C7 on C15 equatorial | 3.59

CN[C@@]1(S(=O)(=O)CC(C)C)CC[C@@H]2CCO[C@@]2(OC(F)(F)F)C1

1: C1-N2-C3-S4 58°; N2-C3-S4-O5 50°; C3-S4-C7-C8 158°; S4-C7-C8-C9 -171°; O16-C17-O18-C19 36° | 0.00
2: C1-N2-C3-S4 62°; N2-C3-S4-O5 -86°; C3-S4-C7-C8 60°; S4-C7-C8-C9 -169°; O16-C17-O18-C19 34° | 0.53
3: C1-N2-C3-S4 -73°; N2-C3-S4-O5 -64°; C3-S4-C7-C8 -98°; S4-C7-C8-C9 -80°; O16-C17-O18-C19 34° | 0.95
4: C1-N2-C3-S4 -64°; N2-C3-S4-O5 -172°; C3-S4-C7-C8 173°; S4-C7-C8-C9 -164°; O16-C17-O18-C19 37° | 2.18
5: C1-N2-C3-S4 55°; N2-C3-S4-O5 -66°; C3-S4-C7-C8 167°; S4-C7-C8-C9 -166°; O16-C17-O18-C19 36° | 2.86

CN[C@@]1(S(=O)(=O)CC(C)C)CC[C@@H]2CCO[C@]2(OC(F)(F)F)C1

1: C1-N2-C3-S4 -83°; N2-C3-S4-O5 62°; C3-S4-C7-C8 -167°; S4-C7-C8-C9 167°; O16-C17-O18-C19 -31° | 0.00
2: C1-N2-C3-S4 -66°; N2-C3-S4-O5 -43°; C3-S4-C7-C8 168°; S4-C7-C8-C9 -166°; O16-C17-O18-C19 -38° | 0.83
3: C1-N2-C3-S4 -66°; N2-C3-S4-O5 80°; C3-S4-C7-C8 107°; S4-C7-C8-C9 75°; O16-C17-O18-C19 -73° | 1.88
4: C1-N2-C3-S4 53°; N2-C3-S4-O5 165°; C3-S4-C7-C8 -169°; S4-C7-C8-C9 165°; O16-C17-O18-C19 -40° | 2.04
5: C1-N2-C3-S4 66°; N2-C3-S4-O5 -73°; C3-S4-C7-C8 -167°; S4-C7-C8-C9 170°; O16-C17-O18-C19 -159° | 3.17

CN[C@@]1(S(=O)(=O)CC(C)C)CC[C@H]2CCO[C@@]2(OC(F)(F)F)C1

1: C1-N2-C3-S4 -54°; N2-C3-S4-O5 60°; C3-S4-C7-C8 166°; S4-C7-C8-C9 69°; O16-C17-O18-C19 33°; N2 on C3 axial; S4 on C3 equatorial; C14 on C13 equatorial; O16 on C17 axial; O18 on C17 equatorial | 0.00
2: C1-N2-C3-S4 76°; N2-C3-S4-O5 60°; C3-S4-C7-C8 -160°; S4-C7-C8-C9 174°; O16-C17-O18-C19 33°; N2 on C3 axial; S4 on C3 equatorial; C14 on C13 equatorial; O16 on C17 axial; O18 on C17 equatorial | 0.08
3: C1-N2-C3-S4 -83°; N2-C3-S4-O5 -173°; C3-S4-C7-C8 160°; S4-C7-C8-C9 64°; O16-C17-O18-C19 -66°; N2 on C3 axial; S4 on C3 equatorial; C14 on C13 equatorial; O16 on C17 axial; O18 on C17 equatorial; hydrogen bond N2-H···O16 2.20 Å | 1.05
4: C1-N2-C3-S4 69°; N2-C3-S4-O5 -68°; C3-S4-C7-C8 165°; S4-C7-C8-C9 69°; O16-C17-O18-C19 73°; N2 on C3 axial; S4 on C3 equatorial; C14 on C13 equatorial; O16 on C17 axial; O18 on C17 equatorial | 1.52
5: C1-N2-C3-S4 74°; N2-C3-S4-O5 160°; C3-S4-C7-C8 159°; S4-C7-C8-C9 64°; O16-C17-O18-C19 160°; N2 on C3 axial; S4 on C3 equatorial; C14 on C13 equatorial; O16 on C17 axial; O18 on C17 equatorial | 2.32

CN[C@@]1(S(=O)(=O)CC(C)C)CC[C@H]2CCO[C@]2(OC(F)(F)F)C1

1: C1-N2-C3-S4 -84°; N2-C3-S4-O5 -171°; C3-S4-C7-C8 -96°; S4-C7-C8-C9 158°; O16-C17-O18-C19 -34°; N2 on C3 axial; S4 on C3 equatorial; C14 on C13 equatorial; O16 on C17 equatorial; O18 on C17 axial; hydrogen bond N2-H···O18 2.13 Å | 0.00
2: C1-N2-C3-S4 -84°; N2-C3-S4-O5 68°; C3-S4-C7-C8 95°; S4-C7-C8-C9 -158°; O16-C17-O18-C19 -34°; N2 on C3 axial; S4 on C3 equatorial; C14 on C13 equatorial; O16 on C17 equatorial; O18 on C17 axial; hydrogen bond N2-H···O18 2.13 Å | 0.01
3: C1-N2-C3-S4 74°; N2-C3-S4-O5 167°; C3-S4-C7-C8 97°; S4-C7-C8-C9 -160°; O16-C17-O18-C19 -31°; N2 on C3 axial; S4 on C3 equatorial; C14 on C13 equatorial; O16 on C17 equatorial; O18 on C17 axial | 1.12
4: C1-N2-C3-S4 76°; N2-C3-S4-O5 169°; C3-S4-C7-C8 -160°; S4-C7-C8-C9 -49°; O16-C17-O18-C19 -30°; N2 on C3 axial; S4 on C3 equatorial; C14 on C13 equatorial; O16 on C17 equatorial; O18 on C17 axial | 1.53
5: C1-N2-C3-S4 -89°; N2-C3-S4-O5 -179°; C3-S4-C7-C8 165°; S4-C7-C8-C9 69°; O16-C17-O18-C19 -46°; N2 on C3 axial; S4 on C3 equatorial; C14 on C13 equatorial; O16 on C17 equatorial; O18 on C17 axial | 2.65